Reaction enthalpies from bond strengths (calculated, isolated molecules, 298.15 K, bond dissociation enthalpies in kJ/mol, machine-learned potential, ±1.9 kJ/mol):

[N-]=[N+]=CC(=O)C[SiH3] + methane, C → CC(=O)C=[N+]=[N-] + C[SiH3]; broken C-C in [N-]=[N+]=CC(=O)C[SiH3] 341.8, C-H in methane, C 438.0; formed C-C in CC(=O)C=[N+]=[N-] 348.6, C-H in C[SiH3] 424.6; ΔH 779.8 - 773.2 = 6.6 kJ/mol